Reaction thermochemistry (calculated, isolated molecules, 298.15 K, ±0.03 eV)

reaction: ΔH (eV)
O=C(NCCl)c1cccc(C2CC2)c1 + O[N+](=O)[O-] → O=C(NCCl)c1cc(C2CC2)cc([N+](=O)[O-])c1 + O: -1.298
O=C(NCCl)c1cccc(C2CC2)c1 + [H][H] → CCCc1cccc(C(=O)NCCl)c1: -1.540
O=C(NCCl)c1cccc(C2CC2)c1 + O → O=C(NCO)c1cccc(C2CC2)c1 + Cl: 0.070
O=C(NCCl)c1cccc(C2CC2)c1 + ClCl → O=C(NCCl)c1ccc(Cl)c(C2CC2)c1 + Cl: -1.243
CCC1CCCC(C2CC2)C1 + [H][H] → CCCC1CCCC(CC)C1: -1.526
CCC1CCCC(C2CC2)C1 + ClCl → CCC1CCCC(C2(Cl)CC2)C1 + Cl: -1.327
CCC1CCCC(C2CC2)C1 + [H][H] → CCC1CCCC(C(C)C)C1: -1.538
CCC1CCCC(C2CC2)C1 + ClCl → CCC1CCC(Cl)C(C2CC2)C1 + Cl: -1.373
O=C(NCCc1ccccc1)OCCO + O[N+](=O)[O-] → O=C(NCCc1ccc([N+](=O)[O-])cc1)OCCO + O: -1.335
O=C(NCCc1ccccc1)OCCO + ClCl → O=C(NCCc1ccc(Cl)cc1)OCCO + Cl: -1.348
O=C(NCCc1ccccc1)OCCO + ClCl → O=C(NCCc1ccccc1)OCC(O)Cl + Cl: -1.478
O=C(NCCc1ccccc1)OCCO + O → O=C(O)NCCc1ccccc1 + OCCO: 0.146
COCCBC(C)=O + C → CC + COCCBC=O: 0.527
COCCBC(C)=O + NO → COCCBC(C)=NO + O: -0.686
COCCBC(C)=O + O → COCCBC(C)(O)O: -0.184
C#Cc1cc(C(F)(F)F)cc(Br)n1 + ClCl → C#Cc1nc(Br)cc(C(F)(F)F)c1Cl + Cl: -1.047
C#Cc1cc(C(F)(F)F)cc(Br)n1 + O[N+](=O)[O-] → C#Cc1nc(Br)cc(C(F)(F)F)c1[N+](=O)[O-] + O: -0.748
C#Cc1cc(C(F)(F)F)cc(Br)n1 + C → C#Cc1cc(C)cc(Br)n1 + FC(F)F: 0.054
C#Cc1cc(C(F)(F)F)cc(Br)n1 + ClCl → C#Cc1cc(C(F)(F)F)c(Cl)c(Br)n1 + Cl: -1.020
CC(C)(C)CC(=O)NCS(C)(=O)=O + C → CC(C)C + CCC(=O)NCS(C)(=O)=O: 0.226
CC(C)(C)CC(=O)NCS(C)(=O)=O + ClCl → CC(C)(CCl)CC(=O)NCS(C)(=O)=O + Cl: -1.296
CC(C)(C)CC(=O)NCS(C)(=O)=O + ClCl → CC(C)(C)CC(=O)NC(Cl)S(C)(=O)=O + Cl: -1.092
CC(C)(C)CC(=O)NCS(C)(=O)=O + O → CC(C)(C)CC(=O)O + CS(=O)(=O)CN: 0.266
ONCOc1nnn[nH]1 + ClCl → ONC(Cl)Oc1nnn[nH]1 + Cl: -1.133
C#CCC(=CCC#N)C1CC1 + [H][H] → C#CCC(=CCC#N)C(C)C: -1.588
C#CCC(=CCC#N)C1CC1 + [H][H] → C#CCC(CCC#N)C1CC1: -1.359
C#CCC(=CCC#N)C1CC1 + C=CC=C → C#CCC1(C2CC2)CC=CCC1CC#N: -1.738
C#CCC(=CCC#N)C1CC1 + Br → C#CCC(C(Br)CC#N)C1CC1: -0.749
O=C(O)c1c[nH]c2cc(Cl)ccc12 + CO → COC(=O)c1c[nH]c2cc(Cl)ccc12 + O: -0.202
O=C(O)c1c[nH]c2cc(Cl)ccc12 → Clc1ccc2cc[nH]c2c1 + O=C=O: -0.068
O=C(O)c1c[nH]c2cc(Cl)ccc12 + ClCl → O=C(O)c1c(Cl)[nH]c2cc(Cl)ccc12 + Cl: -1.092
O=C(O)c1c[nH]c2cc(Cl)ccc12 + CN → CNC(=O)c1c[nH]c2cc(Cl)ccc12 + O: -0.194
O=C(CC(F)(F)F)NCS + C → CCC(F)(F)F + O=CNCS: 0.209
O=C(CC(F)(F)F)NCS + ClCl → O=C(NCS)C(Cl)C(F)(F)F + Cl: -0.985
O=C(CC(F)(F)F)NCS + ClCl → O=C(CC(F)(F)F)NC(S)Cl + Cl: -1.133
O=C(CC(F)(F)F)NCS + O → NCS + O=C(O)CC(F)(F)F: 0.293
CNCC1(F)CS1 + ClCl → FC1(CNCCl)CS1 + Cl: -1.435
CNCC1(F)CS1 + C → CC1(F)CS1 + CNC: 0.210
CNCC1(F)CS1 + OO → CNCC1(F)CS1=O + O: -1.990
CNCC1(F)CS1 + ClCl → CNC(Cl)C1(F)CS1 + Cl: -1.447
CCC(O)C[N+](=O)[O-] + ClCl → CCC(O)(Cl)C[N+](=O)[O-] + Cl: -1.430
CCC(O)C[N+](=O)[O-] + 3 [H][H] → CCC(O)CN + 2 O: -4.518
CCC(O)C[N+](=O)[O-] → CC=CC[N+](=O)[O-] + O: 0.507
CCC(O)C[N+](=O)[O-] + C → CCCO + CC[N+](=O)[O-]: 0.332